## Effects of one substituent (computed, gas phase, 298.15 K, ±0.5 kcal/mol)

### Bond dissociation enthalpy

substituent: molecule; product; bond dissociation enthalpy (kcal/mol)
- benzyl: COC(=O)CCCCCCc1ccccc1; COC(=O)CC[CH]CCCc1ccccc1 + [H]; 96.9
- formyl: COC(=O)CCCCCC=O; COC(=O)CC[CH]CCC=O + [H]; 96.9
- hydroxy: COC(=O)CCCCCO; COC(=O)CC[CH]CCO + [H]; 97.7
- acetamido: COC(=O)CCCCCNC(C)=O; COC(=O)CC[CH]CCNC(C)=O + [H]; 98.1
- acetyl: COC(=O)CCCCCC(C)=O; COC(=O)CC[CH]CCC(C)=O + [H]; 98.3
- hydroxymethyl: COC(=O)CCCCCCO; COC(=O)CC[CH]CCCO + [H]; 98.6
- H: CCCCCC(=O)OC; CC[CH]CCC(=O)OC + [H]; 99.0
- methyl: CCCCCCC(=O)OC; CCC[CH]CCC(=O)OC + [H]; 99.1
- cyclopropyl: COC(=O)CCCCCC1CC1; COC(=O)CC[CH]CCC1CC1 + [H]; 99.1
- amino: COC(=O)CCCCCN; COC(=O)CC[CH]CCN + [H]; 99.3
- methylthio: COC(=O)CCCCCSC; COC(=O)CC[CH]CCSC + [H]; 99.5
- bromo: COC(=O)CCCCCBr; COC(=O)CC[CH]CCBr + [H]; 99.7

### Proton affinity

substituent: molecule; product; proton affinity (kcal/mol)
- nitro: CSc1cncc([N+](=O)[O-])c1; CSc1c[nH+]cc([N+](=O)[O-])c1; 212.4
- methylsulfonyl: CSc1cncc(S(C)(=O)=O)c1; CSc1c[nH+]cc(S(C)(=O)=O)c1; 217.2
- formyl: CSc1cncc(C=O)c1; CSc1c[nH+]cc(C=O)c1; 218.2
- hydroxy: CSc1cncc(O)c1; CSc1c[nH+]cc(O)c1; 224.8
- H: CSc1cccnc1 (3-methylthiopyridine); CSc1ccc[nH+]c1; 225.0
- acetoxy: CSc1cncc(OC(C)=O)c1; CSc1c[nH+]cc(OC(C)=O)c1; 226.0
- methyl: CSc1cncc(C)c1; CSc1c[nH+]cc(C)c1; 227.8
- methoxy: COc1cncc(SC)c1; COc1c[nH+]cc(SC)c1; 227.8
- ethyl: CCc1cncc(SC)c1; CCc1c[nH+]cc(SC)c1; 228.4
- hydroxymethyl: CSc1cncc(CO)c1; CSc1c[nH+]cc(CO)c1; 228.5
- tert-butyl: CSc1cncc(C(C)(C)C)c1; CSc1c[nH+]cc(C(C)(C)C)c1; 231.0
- dimethylamino: CSc1cncc(N(C)C)c1; CSc1c[nH+]cc(N(C)C)c1; 235.3

- cyano: N#Cc1cnccc1N; N#Cc1c[nH+]ccc1N; 222.6
- trifluoromethyl: Nc1ccncc1C(F)(F)F; Nc1cc[nH+]cc1C(F)(F)F; 226.9
- chloro: Nc1ccncc1Cl; Nc1cc[nH+]cc1Cl; 229.6
- carboxy: Nc1ccncc1C(=O)O; Nc1cc[nH+]cc1C(=O)O; 231.0
- acetyl: CC(=O)c1cnccc1N; CC(=O)c1c[nH+]ccc1N; 231.4
- methoxycarbonyl: COC(=O)c1cnccc1N; COC(=O)c1c[nH+]ccc1N; 233.7
- acetamido: CC(=O)Nc1cnccc1N; CC(=O)Nc1c[nH+]ccc1N; 233.9
- vinyl: C=Cc1cnccc1N; C=Cc1c[nH+]ccc1N; 236.2
- methyl: Cc1cnccc1N; Cc1c[nH+]ccc1N; 237.4
- ethyl: CCc1cnccc1N; CCc1c[nH+]ccc1N; 238.4
- cyclopropyl: Nc1ccncc1C1CC1; Nc1cc[nH+]cc1C1CC1; 238.7
- benzyl: Nc1ccncc1Cc1ccccc1; Nc1cc[nH+]cc1Cc1ccccc1; 238.7